**Conformers (calculated, isolated molecules, atoms numbered as in the SMILES, hydrogens last, ±0.004 eV)**

**CS(=O)(=O)[C@@H](O)Cc1ccc(C#N)cc1**

| conformer | shape | energy above the lowest (eV) |
| --- | --- | --- |
| 1 | C1-S2-C5-O6 71°; S2-C5-O6-H20 56°; S2-C5-C7-C8 -68°; C5-C7-C8-C9 -83° | 0.000 |
| 2 | C1-S2-C5-O6 -66°; S2-C5-O6-H20 -55°; S2-C5-C7-C8 166°; C5-C7-C8-C9 -98° | 0.006 |
| 3 | C1-S2-C5-O6 64°; S2-C5-O6-H20 54°; S2-C5-C7-C8 173°; C5-C7-C8-C9 -90° | 0.014 |
| 4 | C1-S2-C5-O6 -54°; S2-C5-O6-H20 -58°; S2-C5-C7-C8 -61°; C5-C7-C8-C9 111° | 0.017 |
| 5 | C1-S2-C5-O6 151°; S2-C5-O6-H20 -38°; S2-C5-C7-C8 68°; C5-C7-C8-C9 -105°; hydrogen bond O6-H···O3 2.12 Å | 0.035 |

**CS(=O)(=O)C[C@@H](O)OC(F)(F)F**

| conformer | shape | energy above the lowest (eV) |
| --- | --- | --- |
| 1 | C1-S2-C5-C6 -78°; S2-C5-C6-O7 -59°; C5-C6-O7-H19 45°; C5-C6-O8-C9 149°; C6-O8-C9-F10 -64°; hydrogen bond O7-H···O3 1.90 Å | 0.000 |
| 2 | C1-S2-C5-C6 -80°; S2-C5-C6-O7 70°; C5-C6-O7-H19 -171°; C5-C6-O8-C9 152°; C6-O8-C9-F10 -68° | 0.071 |
| 3 | C1-S2-C5-C6 154°; S2-C5-C6-O7 -64°; C5-C6-O7-H19 52°; C5-C6-O8-C9 173°; C6-O8-C9-F10 -163°; hydrogen bond O7-H···O4 1.92 Å | 0.149 |

**C[S@@](=O)[C@@H](O)CC(F)(F)F**

| conformer | shape | energy above the lowest (eV) |
| --- | --- | --- |
| 1 | C1-S2-C4-O5 -70°; S2-C4-O5-H15 -36°; S2-C4-C6-C7 62°; C4-C6-C7-F8 174°; hydrogen bond O5-H···O3 1.96 Å | 0.000 |
| 2 | C1-S2-C4-O5 -68°; S2-C4-O5-H15 -40°; S2-C4-C6-C7 160°; C4-C6-C7-F8 -58°; hydrogen bond O5-H···O3 2.07 Å | 0.026 |
| 3 | C1-S2-C4-O5 65°; S2-C4-O5-H15 165°; S2-C4-C6-C7 168°; C4-C6-C7-F8 -62° | 0.108 |
| 4 | C1-S2-C4-O5 66°; S2-C4-O5-H15 83°; S2-C4-C6-C7 -67°; C4-C6-C7-F8 -173° | 0.136 |
| 5 | C1-S2-C4-O5 -177°; S2-C4-O5-H15 53°; S2-C4-C6-C7 116°; C4-C6-C7-F8 -179° | 0.174 |

**C[S@@](=O)[C@@H](O)CC(F)F**

| conformer | shape | energy above the lowest (eV) |
| --- | --- | --- |
| 1 | C1-S2-C4-O5 -70°; S2-C4-O5-H14 -36°; S2-C4-C6-C7 61°; C4-C6-C7-F8 -65°; hydrogen bond O5-H···O3 1.96 Å | 0.000 |
| 2 | C1-S2-C4-O5 -68°; S2-C4-O5-H14 -40°; S2-C4-C6-C7 60°; C4-C6-C7-F8 61°; hydrogen bond O5-H···O3 2.06 Å | 0.034 |
| 3 | C1-S2-C4-O5 69°; S2-C4-O5-H14 82°; S2-C4-C6-C7 -55°; C4-C6-C7-F8 -55° | 0.046 |
| 4 | C1-S2-C4-O5 -67°; S2-C4-O5-H14 -42°; S2-C4-C6-C7 154°; C4-C6-C7-F8 -61°; hydrogen bond O5-H···O3 2.10 Å | 0.058 |
| 5 | C1-S2-C4-O5 64°; S2-C4-O5-H14 162°; S2-C4-C6-C7 170°; C4-C6-C7-F8 -59° | 0.094 |